Tautomers (calculated, gas phase, 298.15 K, ±0.4 kcal/mol):

| tautomer A | tautomer B | ΔH (A to B) (kcal/mol) | ΔG (A to B) (kcal/mol) | B at equilibrium (%) |
| --- | --- | --- | --- | --- |
| N=C(O)CCl | NC(O)=CCl | 10.9 | 10.6 | <1 |
| N=C(O)CCl | NC(=O)CCl | -12.1 | -12.6 | >99 |
| CC(=O)C1CCCC1 (acetylcyclopentane) | C=C(O)C1CCCC1 | 12.0 | 12.2 | <1 |
| CC(=O)C1CCCC1 (acetylcyclopentane) | CC(O)=C1CCCC1 | 8.8 | 9.0 | <1 |
| N=C(CC(=O)O)OCN | NCOC(N)=CC(=O)O | 2.2 | 2.8 | <1 |
| N=C(CC(=O)O)OCN | N=C(C=C(O)O)OCN | 13.9 | 14.6 | <1 |
| CCN=O | CC=NO | -15.3 | -15.3 | >99 |
| O=C(CF)OC(F)(F)F | OC(=CF)OC(F)(F)F | 23.9 | 24.2 | <1 |